# Vibrations (computed, gas phase, harmonic)

## CS[C@@H](O)[C@@H](O)CO, C4H10O3S

Frequencies (harmonic, cm-1): 76, 82, 148, 154, 168, 232, 264, 305, 346, 392, 395, 461, 502, 661, 742, 781, 806, 856, 944, 975, 982, 995, 1067, 1104, 1130, 1212, 1244, 1286, 1295, 1356, 1379, 1394, 1417, 1433, 1468, 1476, 1494, 1502, 3050, 3052, 3070, 3079, 3119, 3144, 3158, 3706, 3773, 3825
Zero-point energy: 93.6 kcal/mol
Entropy at 298.15 K (vibrations below 60 cm^-1 counted as 60): 405.4 J/(mol K)
Rotational constants (GHz): 2.830, 1.087, 1.013

## CS[C@@H](O)[C@H](O)CO, C4H10O3S

Frequencies (harmonic, cm-1): 61, 68, 137, 146, 169, 219, 259, 330, 350, 384, 431, 462, 479, 547, 668, 739, 814, 909, 930, 983, 987, 1039, 1078, 1120, 1144, 1210, 1220, 1246, 1310, 1357, 1375, 1387, 1407, 1431, 1452, 1477, 1493, 1507, 2986, 3034, 3054, 3104, 3125, 3149, 3156, 3776, 3789, 3807
Zero-point energy: 93.4 kcal/mol
Entropy at 298.15 K (vibrations below 60 cm^-1 counted as 60): 411.4 J/(mol K)
Rotational constants (GHz): 2.520, 1.120, 0.923

## CS[C@@H](O)[C@@H](O)C[N+](=O)[O-], C4H9NO4S

Frequencies (harmonic, cm-1): 30, 65, 81, 92, 151, 157, 190, 226, 286, 323, 377, 422, 473, 503, 525, 607, 659, 730, 746, 758, 913, 931, 982, 991, 1003, 1073, 1112, 1161, 1218, 1257, 1260, 1301, 1330, 1357, 1397, 1420, 1426, 1447, 1460, 1477, 1494, 1612, 3027, 3051, 3077, 3100, 3142, 3158, 3168, 3779, 3797
Zero-point energy: 92.0 kcal/mol
Entropy at 298.15 K (vibrations below 60 cm^-1 counted as 60): 446.4 J/(mol K)
Rotational constants (GHz): 2.285, 0.588, 0.522

## CS[C@@H](O)[C@H](O)C[N+](=O)[O-], C4H9NO4S

Frequencies (harmonic, cm-1): 40, 47, 66, 113, 147, 174, 188, 227, 295, 335, 384, 396, 428, 434, 460, 553, 658, 717, 736, 807, 923, 939, 977, 987, 1050, 1063, 1097, 1142, 1208, 1240, 1299, 1302, 1332, 1358, 1369, 1410, 1425, 1453, 1474, 1483, 1497, 1620, 3030, 3054, 3067, 3105, 3148, 3156, 3180, 3821, 3831
Zero-point energy: 91.8 kcal/mol
Entropy at 298.15 K (vibrations below 60 cm^-1 counted as 60): 448.6 J/(mol K)
Rotational constants (GHz): 1.819, 0.681, 0.585

## CS[C@@H](O)[C@@H](O)Cc1ccco1, C8H12O3S

Frequencies (harmonic, cm-1): 26, 49, 62, 97, 113, 156, 188, 215, 253, 275, 304, 361, 392, 438, 452, 507, 560, 612, 641, 703, 736, 746, 808, 834, 879, 894, 905, 922, 965, 981, 998, 1028, 1061, 1087, 1097, 1117, 1178, 1213, 1217, 1245, 1282, 1296, 1313, 1356, 1364, 1375, 1390, 1430, 1452, 1468, 1480, 1496, 1548, 1644, 3008, 3046, 3055, 3074, 3130, 3148, 3157, 3259, 3272, 3291, 3738, 3836
Zero-point energy: 121.8 kcal/mol
Entropy at 298.15 K (vibrations below 60 cm^-1 counted as 60): 472.4 J/(mol K)
Rotational constants (GHz): 1.682, 0.466, 0.441

## CS[C@@H](O)[C@H](O)Cc1ccco1, C8H12O3S

Frequencies (harmonic, cm-1): 31, 45, 55, 78, 125, 134, 160, 230, 254, 274, 341, 364, 388, 419, 454, 519, 611, 656, 693, 741, 745, 761, 774, 821, 864, 878, 900, 936, 972, 982, 989, 1027, 1053, 1062, 1106, 1126, 1172, 1188, 1243, 1248, 1268, 1277, 1294, 1346, 1356, 1385, 1416, 1426, 1452, 1474, 1478, 1494, 1552, 1648, 3043, 3054, 3063, 3094, 3123, 3146, 3163, 3258, 3269, 3293, 3755, 3788
Zero-point energy: 122.0 kcal/mol
Entropy at 298.15 K (vibrations below 60 cm^-1 counted as 60): 475.1 J/(mol K)
Rotational constants (GHz): 1.368, 0.461, 0.418